# Computed tautomers (gas phase, 298.15 K, machine-learned potential, ±0.5 kcal/mol)

tautomer A: tautomer B | ΔH (A to B) (kcal/mol) | ΔG (A to B) (kcal/mol)
- O=CC(CCc1ccccc1)C(O)=NCCl: O=CC(CCc1ccccc1)C(=O)NCCl | -14.3 | -14.6
- O=C(NCCl)C(=CO)CCc1ccccc1: O=CC(CCc1ccccc1)C(=O)NCCl | 2.2 | 1.1
- O=CC(CCc1ccccc1)=C(O)NCCl: O=CC(CCc1ccccc1)C(=O)NCCl | -1.7 | -3.1
- OC=C(CCc1ccccc1)C(O)=NCCl: O=CC(CCc1ccccc1)C(=O)NCCl | -10.6 | -12.0
- CN(C)N1CCC(C#N)C=C1O: CN(C)N1CCC(C#N)CC1=O | -17.3 | -18.1
- COCC(=CO)Cc1ccccc1: COCC(C=O)Cc1ccccc1 | -5.3 | -6.0
- N=C(O)c1cc[nH]c(=O)c1: NC(=O)c1ccnc(O)c1 | -12.4 | -12.6
- N=C(O)c1ccnc(O)c1: NC(=O)c1ccnc(O)c1 | -11.3 | -11.7
- NC(=O)c1cc[nH]c(=O)c1: NC(=O)c1ccnc(O)c1 | -1.8 | -1.7
- CS(=O)(=O)C1=NC(C(=O)O)N=C1: CS(=O)(=O)c1c[nH]c(C(=O)O)n1 | -26.7 | -26.0
- CS(=O)(=O)c1cnc(C(=O)O)[nH]1: CS(=O)(=O)c1c[nH]c(C(=O)O)n1 | -1.3 | -1.3
- CS(=O)(=O)C1=NC(=C(O)O)N=C1: CS(=O)(=O)c1c[nH]c(C(=O)O)n1 | -22.1 | -22.3
- COC(O)=CCc1cccc(N)c1: COC(=O)CCc1cccc(N)c1 | -27.5 | -27.0